Tautomeric equilibria, calculated (isolated molecules, 298.15 K, from a machine-learned potential, ±0.02 eV)

tautomer A,tautomer B,ΔH (A to B) (eV),ΔG (A to B) (eV),B at equilibrium (%)
COc1c[nH]c(NC(C)=O)n1,COc1cnc(N=C(C)O)[nH]1,0.265,0.309,<1
COc1c[nH]c(NC(C)=O)n1,COc1c[nH]c(=NC(C)=O)[nH]1,0.320,0.337,<1
COc1c[nH]c(NC(C)=O)n1,C=C(O)Nc1nc(OC)c[nH]1,1.172,1.165,<1
COc1c[nH]c(NC(C)=O)n1,C=C(O)Nc1ncc(OC)[nH]1,1.260,1.284,<1